Computed positions (Å), relaxed positions (Å), forces (meV/Å, ±9) and work on the way back, half of force times distance (meV), distorted molecules. Atoms in the order of the SMILES, hydrogens last

CC(=O)NC(=N)COC(F)(F)F:

19
positions, relaxed positions, forces, work
C 0.513 1.707 2.910 0.559 1.645 2.954 2371 -4945 2346 259
C 0.244 0.561 1.891 0.249 0.659 1.858 527 10641 -3006 572
O 0.180 -0.563 1.968 0.197 -0.540 2.044 -272 -7277 1575 -26
N 0.057 1.277 0.643 -0.001 1.237 0.636 -247 -10158 -205 211
C -0.317 0.576 -0.601 -0.359 0.615 -0.562 -83 1049 4198 104
N -0.496 1.339 -1.547 -0.541 1.370 -1.563 1745 4166 2373 6
C -0.622 -0.922 -0.557 -0.509 -0.890 -0.542 3608 433 826 217
O -0.918 -1.360 -1.829 -0.904 -1.329 -1.847 -928 -802 -2409 3
C 0.016 -2.089 -2.520 0.020 -2.037 -2.513 263 644 1020 21
F 0.335 -3.213 -1.898 0.320 -3.186 -1.902 -150 -345 223 -4
F -0.479 -2.400 -3.701 -0.457 -2.312 -3.711 243 523 243 24
F 1.193 -1.416 -2.634 1.169 -1.367 -2.656 -1008 -188 -381 12
H -0.388 1.972 3.329 -0.378 2.004 3.379 -2015 825 949 27
H 1.096 2.518 2.621 1.122 2.503 2.590 679 1242 -1137 17
H 1.136 1.180 3.748 1.121 1.135 3.729 -1189 1040 -1178 -3
H 0.055 2.180 0.671 0.068 2.239 0.551 -64 6384 -360 210
H -0.810 0.855 -2.247 -0.804 0.815 -2.371 -2202 -3159 -5545 400
H 0.361 -1.390 -0.309 0.413 -1.369 -0.225 -909 162 588 3
H -1.353 -1.167 0.194 -1.287 -1.189 0.151 -367 -236 -118 -7

Sum of the work: 2046 meV. Energy above the relaxed shape: 2003 meV

N#C[C@@](O)(CN)c1cccs1:

19
positions, relaxed positions, forces, work
N 2.135 0.175 2.393 2.168 0.196 2.353 2020 672 1959 1
C 1.403 -0.091 1.569 1.371 -0.094 1.565 -3079 -729 -2118 55
C 0.237 -0.462 0.648 0.270 -0.458 0.629 918 213 -367 19
O 0.264 -1.806 0.396 0.274 -1.841 0.406 164 -1702 -116 30
C -1.103 -0.144 1.306 -1.055 -0.061 1.306 3384 4169 1532 254
N -1.187 -0.924 2.482 -1.242 -0.922 2.465 -4215 -1989 -351 117
C 0.436 0.215 -0.682 0.442 0.242 -0.688 212 2929 3804 29
C 0.357 -0.290 -1.851 0.343 -0.323 -1.926 -954 -3706 -6626 316
C 0.497 0.641 -3.021 0.495 0.633 -2.969 -94 -1327 4115 112
C 0.695 1.858 -2.522 0.705 1.894 -2.496 646 3403 -577 57
S 0.728 1.948 -0.805 0.728 1.936 -0.784 -102 -340 217 4
H -0.186 -2.247 1.136 -0.182 -2.211 1.177 146 224 -62 3
H -1.033 0.995 1.453 -1.047 1.009 1.525 -299 -1191 323 5
H -1.836 -0.205 0.602 -1.842 -0.262 0.581 -2183 -1142 -1665 57
H -0.700 -0.602 3.238 -0.711 -0.587 3.259 2153 1284 1852 17
H -2.159 -0.957 2.887 -2.212 -0.965 2.739 1230 -142 -1094 49
H 0.127 -1.384 -2.080 0.176 -1.378 -2.069 468 1620 686 20
H 0.495 0.336 -3.998 0.458 0.390 -4.020 -85 -544 -2128 10
H 0.881 2.854 -3.047 0.859 2.801 -3.056 -329 -1703 619 46

Sum of the work: 1202 meV. Energy above the relaxed shape: 1196 meV